# Geometry, calculated (isolated molecules, Å, at the energy minimum)

22
C9H11NO
H 1.6971 -0.9544 -2.5947
C -0.3626 -0.2652 1.3583
H -1.3036 0.8994 -0.1941
C -1.3480 0.7674 0.8889
C 0.5289 -2.5193 -1.5419
H -0.2392 -0.3119 2.4322
H -0.0444 -2.7632 -2.4224
H -0.0873 3.7161 1.5793
O -1.1461 2.0214 1.5253
H 2.4583 -1.5454 -1.0488
H 0.7764 1.5315 -0.4358
C -2.7213 0.3591 1.2293
C 1.5630 -1.4459 -1.6438
H 1.4951 3.2132 -0.1673
C 0.7538 2.4734 0.0883
N -3.7909 -0.0036 1.4735
C -0.1157 2.7747 1.0517
H -0.4428 -0.5479 -1.4097
C 0.3254 -1.0904 0.5663
H 0.7219 -3.3474 -0.8771
C 0.2727 -1.1759 -0.9000
H 1.0092 -1.7858 1.0427

Structure: C=CO[C@H](C#N)/C=C\C1CC1

19
C7H9NO2
C -0.5631 -0.7502 -0.0410
C -0.0080 -3.1361 -0.4805
C -1.3595 1.3898 -0.9076
H 0.3223 2.7486 2.3682
C 0.2442 -1.6656 -0.5716
N -2.2040 1.8794 -1.5269
C 0.6477 3.3335 0.3600
C -0.2890 0.7187 -0.1364
H -0.9492 -3.3229 0.0430
H 1.1803 -3.4522 1.0228
H 1.0244 4.2998 0.6529
H 0.5779 3.1202 -0.6946
H 1.1515 -1.3626 -1.0835
O -0.2239 1.2292 1.1808
O 1.0743 -3.8133 0.1403
H -0.0861 -3.5684 -1.4767
C 0.2695 2.4938 1.3208
H 0.6593 0.8903 -0.6530
H -1.4686 -1.0320 0.4831

Structure: C=CO[C@H](C#N)/C=C/CO

19
C7H9NO2
C -0.5395 -0.3842 3.0015
H 0.3311 2.2223 -0.9368
H -1.2071 -2.3660 2.6762
H 0.7384 -0.7393 -3.1154
C 0.6596 -0.2557 -2.1480
H 1.1990 1.6428 -2.9257
O -0.8084 -1.5416 0.8934
C -0.3222 -0.4137 0.1946
C -1.3117 0.6879 0.2222
H -0.6323 -0.4788 4.0710
H 2.4828 0.8255 -2.0597
C -0.0746 -0.8694 -1.2218
O 1.1742 1.7698 -0.8548
H -0.2119 0.5644 2.6066
N -2.0507 1.5770 0.1915
C -0.8574 -1.4373 2.2520
C 1.4124 1.0366 -2.0409
H -0.5734 -1.7984 -1.4628
H 0.5919 -0.0417 0.6570

Structure: C=CO[C@H](C#N)/C=C\CO

26
C12H11NO2
C 3.0753 -3.2923 1.7221
O 0.1242 0.8657 -2.1180
H 3.7035 -2.4290 1.5720
C -1.0393 1.3724 -1.5510
H 1.7750 -0.2452 -1.8469
O 0.9723 -2.2958 1.0517
C 2.1190 -0.3937 1.9066
N 2.4923 0.1807 2.8379
H 2.4957 -1.3164 0.0656
C -3.3645 2.4161 -0.4887
C 0.6622 -0.2284 -0.0431
C -1.0084 2.6257 -0.9603
C -2.2071 0.6291 -1.6226
H -4.2931 0.5922 -1.1375
C -2.1827 3.1473 -0.4280
H 3.5398 -4.1937 2.0876
C 0.8970 0.0947 -1.3152
C 1.7598 -3.3069 1.5167
H -2.1722 4.1241 0.0335
H -4.2743 2.8243 -0.0735
H 1.1541 -4.1794 1.7089
H -0.0778 3.1737 -0.9241
C 1.6294 -1.0912 0.6947
H -2.1904 -0.3448 -2.0905
C -3.3754 1.1601 -1.0868
H -0.2143 0.1108 0.4890

Structure: C=CO[C@H](C#N)/C=C/Oc1ccccc1

20
C7H9NO2S
H 2.8721 -1.1344 -3.8161
H -2.8502 0.2554 3.9959
C -0.2483 -0.0050 -0.6506
C 2.5490 -0.9455 -2.7957
C -2.1757 0.1796 3.1589
H 2.1745 -1.8570 -2.3357
C -0.6333 0.0747 0.7970
S 1.1971 0.2374 -2.8917
N 1.3605 0.9939 2.2495
O -1.7790 0.8963 0.8797
C 0.4689 0.5984 1.6294
H -0.8796 -0.9275 1.1642
O 0.0346 -0.4740 -3.4648
C -2.4787 0.8529 2.0517
H -1.2871 -0.4188 3.2832
H 3.3649 -0.5157 -2.2169
H -3.3596 1.4705 1.9691
C 0.9362 0.3441 -1.1384
H 1.7439 0.7567 -0.5453
H -1.0099 -0.3821 -1.3235

Structure: C=CO[C@H](C#N)/C=C/[S@@](C)=O

18
C6H9NOSi
C -0.5393 -0.4250 -2.4863
C -0.5427 0.6847 -3.2206
C 1.4313 1.1635 -0.9055
C 0.1204 0.6216 -0.4811
H -0.8242 -1.3864 -2.8850
N 2.4579 1.6041 -1.2027
H 0.4190 1.2195 1.5985
H -0.2309 1.6521 -2.8605
H 0.9398 -2.0792 3.7587
H -1.3844 -1.5318 3.8973
H -0.8546 0.6083 -4.2493
H 0.2665 0.2218 4.0324
C 0.1491 0.3546 1.0021
Si -0.0738 -1.0685 3.4025
H -0.3802 -1.6461 0.9027
H -0.6325 1.3893 -0.6944
C -0.1271 -0.8240 1.5633
O -0.1944 -0.5585 -1.1721

Structure: C=CO[C@H](C#N)/C=C/[SiH3]